Reaction energies (calculated, gas phase, 298.15 K, ±4 kJ/mol)

reaction	type	ΔH (kJ/mol)	ΔG (kJ/mol)
c1ccc(Oc2cc(C3CO3)n[nH]2)cc1 + ClCl -> Clc1ccccc1Oc1cc(C2CO2)n[nH]1 + Cl	chlorination of the aromatic ring	-109.3	-105.9
c1ccc(Oc2cc(C3CO3)n[nH]2)cc1 + ClCl -> ClC1OC1c1cc(Oc2ccccc2)[nH]n1 + Cl	chlorination of a saturated carbon	-127.1	-122.6
c1ccc(Oc2cc(C3CO3)n[nH]2)cc1 + O[N+](=O)[O-] -> O=[N+]([O-])c1c(C2CO2)n[nH]c1Oc1ccccc1 + O	nitration of the aromatic ring with nitric acid	-99.9	-91.3
c1ccc(Oc2cc(C3CO3)n[nH]2)cc1 + ClCl -> Clc1ccc(Oc2cc(C3CO3)n[nH]2)cc1 + Cl	chlorination of the aromatic ring	-119.3	-116.5
c1ccc(Oc2cc[nH]n2)cc1 + O[N+](=O)[O-] -> O=[N+]([O-])c1c[nH]nc1Oc1ccccc1 + O	nitration of the aromatic ring with nitric acid	-107.1	-99.5
c1ccc(Oc2cc[nH]n2)cc1 + ClCl -> Clc1cccc(Oc2cc[nH]n2)c1 + Cl	chlorination of the aromatic ring	-123.1	-120.7
c1ccc(Oc2cc[nH]n2)cc1 + ClCl -> Clc1c[nH]nc1Oc1ccccc1 + Cl	chlorination of the aromatic ring	-103.3	-100.9
c1ccc(Oc2cc[nH]n2)cc1 + O[N+](=O)[O-] -> O=[N+]([O-])c1ccc(Oc2cc[nH]n2)cc1 + O	nitration of the aromatic ring with nitric acid	-132.4	-126.3
c1csc(-c2cc[nH]n2)c1 + ClCl -> Clc1csc(-c2cc[nH]n2)c1 + Cl	chlorination of the aromatic ring	-116.8	-114.9
c1csc(-c2cc[nH]n2)c1 + ClCl -> Clc1cc(-c2cccs2)n[nH]1 + Cl	chlorination of the aromatic ring	-109.3	-107.4
c1csc(-c2cc[nH]n2)c1 + O[N+](=O)[O-] -> O=[N+]([O-])c1cc(-c2cccs2)n[nH]1 + O	nitration of the aromatic ring with nitric acid	-109.0	-102.8
c1csc(-c2cc[nH]n2)c1 + O[N+](=O)[O-] -> O=[N+]([O-])c1csc(-c2cc[nH]n2)c1 + O	nitration of the aromatic ring with nitric acid	-124.6	-119.0
c1csc(-c2ccn[nH]2)c1 + ClCl -> Clc1cn[nH]c1-c1cccs1 + Cl	chlorination of the aromatic ring	-110.6	-107.9
c1csc(-c2ccn[nH]2)c1 + ClCl -> Clc1cc(-c2cccs2)[nH]n1 + Cl	chlorination of the aromatic ring	-115.2	-113.1
c1csc(-c2ccn[nH]2)c1 + O[N+](=O)[O-] -> O=[N+]([O-])c1ccsc1-c1ccn[nH]1 + O	nitration of the aromatic ring with nitric acid	-119.3	-111.3
c1csc(-c2ccn[nH]2)c1 + O[N+](=O)[O-] -> O=[N+]([O-])c1ccc(-c2ccn[nH]2)s1 + O	nitration of the aromatic ring with nitric acid	-108.6	-103.1
Brc1c[nH]c2cc(-c3ccccc3)ccc12 + Cl -> Clc1c[nH]c2cc(-c3ccccc3)ccc12 + Br	exchange of bromine for chlorine	7.1	6.7
Brc1c[nH]c2cc(-c3ccccc3)ccc12 + ClCl -> Clc1c(-c2ccccc2)ccc2c(Br)c[nH]c12 + Cl	chlorination of the aromatic ring	-120.2	-117.6
Brc1c[nH]c2cc(-c3ccccc3)ccc12 + ClCl -> Clc1[nH]c2cc(-c3ccccc3)ccc2c1Br + Cl	chlorination of the aromatic ring	-113.1	-111.2
Brc1c[nH]c2cc(-c3ccccc3)ccc12 + O[N+](=O)[O-] -> O=[N+]([O-])c1c(-c2ccccc2)ccc2c(Br)c[nH]c12 + O	nitration of the aromatic ring with nitric acid	-116.7	-109.0
Brc1c[nH]c2cc(C3CC3)ccc12 + O[N+](=O)[O-] -> O=[N+]([O-])c1c(C2CC2)ccc2c(Br)c[nH]c12 + O	nitration of the aromatic ring with nitric acid	-125.5	-117.2
Brc1c[nH]c2cc(C3CC3)ccc12 + ClCl -> Clc1c(C2CC2)ccc2c(Br)c[nH]c12 + Cl	chlorination of the aromatic ring	-125.0	-123.2
Brc1c[nH]c2cc(C3CC3)ccc12 + ClCl -> Clc1cc2c(Br)c[nH]c2cc1C1CC1 + Cl	chlorination of the aromatic ring	-120.1	-118.0
Brc1c[nH]c2cc(C3CC3)ccc12 + [H][H] -> CC(C)c1ccc2c(Br)c[nH]c2c1	opening of the three-membered ring with hydrogen	-153.4	-120.6
Brc1ccc2c(-c3ccccc3)c[nH]c2c1 + ClCl -> Clc1[nH]c2cc(Br)ccc2c1-c1ccccc1 + Cl	chlorination of the aromatic ring	-114.8	-113.1
Brc1ccc2c(-c3ccccc3)c[nH]c2c1 + ClCl -> Clc1cc(Br)cc2[nH]cc(-c3ccccc3)c12 + Cl	chlorination of the aromatic ring	-112.5	-109.3
Brc1ccc2c(-c3ccccc3)c[nH]c2c1 + O[N+](=O)[O-] -> O=[N+]([O-])c1cc2c(-c3ccccc3)c[nH]c2cc1Br + O	nitration of the aromatic ring with nitric acid	-102.5	-95.7
Brc1ccc2c(-c3ccccc3)c[nH]c2c1 + Cl -> Clc1ccc2c(-c3ccccc3)c[nH]c2c1 + Br	exchange of bromine for chlorine	4.9	4.6
Brc1ccc2c(C3CC3)c[nH]c2c1 + Cl -> Clc1ccc2c(C3CC3)c[nH]c2c1 + Br	exchange of bromine for chlorine	4.9	4.8
Brc1ccc2c(C3CC3)c[nH]c2c1 + ClCl -> ClC1(c2c[nH]c3cc(Br)ccc23)CC1 + Cl	chlorination of a saturated carbon	-123.0	-119.4
Brc1ccc2c(C3CC3)c[nH]c2c1 + O[N+](=O)[O-] -> O=[N+]([O-])c1cc2c(C3CC3)c[nH]c2cc1Br + O	nitration of the aromatic ring with nitric acid	-103.3	-96.9
Brc1ccc2c(C3CC3)c[nH]c2c1 + [H][H] -> CC(C)c1c[nH]c2cc(Br)ccc12	opening of the three-membered ring with hydrogen	-155.9	-121.8
C#Cc1c[nH]c2cc(C(=O)O)ccc12 + ClCl -> C#Cc1c[nH]c2c(Cl)c(C(=O)O)ccc12 + Cl	chlorination of the aromatic ring	-104.9	-102.1
C#Cc1c[nH]c2cc(C(=O)O)ccc12 + C -> C#C + Cc1c[nH]c2cc(C(=O)O)ccc12	exchange of groups with methane	36.9	35.4
C#Cc1c[nH]c2cc(C(=O)O)ccc12 + ClCl -> C#Cc1c[nH]c2cc(C(=O)O)c(Cl)cc12 + Cl	chlorination of the aromatic ring	-95.4	-93.1
C#Cc1c[nH]c2cc(C(=O)O)ccc12 + O[N+](=O)[O-] -> C#Cc1c[nH]c2cc(C(=O)O)cc([N+](=O)[O-])c12 + O	nitration of the aromatic ring with nitric acid	-104.4	-97.9
C#Cc1c[nH]c2cc(C(=O)OC)ccc12 + [H][H] -> C=Cc1c[nH]c2cc(C(=O)OC)ccc12	hydrogenation of the C#C bond to C=C	-167.5	-130.8
C#Cc1c[nH]c2cc(C(=O)OC)ccc12 + O[N+](=O)[O-] -> C#Cc1c[nH]c2cc(C(=O)OC)c([N+](=O)[O-])cc12 + O	nitration of the aromatic ring with nitric acid	-101.0	-94.6
C#Cc1c[nH]c2cc(C(=O)OC)ccc12 + O -> C#Cc1c[nH]c2cc(C(=O)O)ccc12 + CO	hydrolysis of the C(=O)-O bond	20.3	15.1
C#Cc1c[nH]c2cc(C(=O)OC)ccc12 + C -> C#Cc1c[nH]c2cc(C)ccc12 + COC=O	exchange of groups with methane	45.9	34.2
C#Cc1c[nH]c2cc(C(C)(C)C)ccc12 + O[N+](=O)[O-] -> C#Cc1c[nH]c2cc(C(C)(C)C)c([N+](=O)[O-])cc12 + O	nitration of the aromatic ring with nitric acid	-99.1	-92.1
C#Cc1c[nH]c2cc(C(C)(C)C)ccc12 + C -> C#Cc1c[nH]c2cc(C)ccc12 + CC(C)C	exchange of groups with methane	13.2	1.5
C#Cc1c[nH]c2cc(C(C)(C)C)ccc12 + [H][H] -> C=Cc1c[nH]c2cc(C(C)(C)C)ccc12	hydrogenation of the C#C bond to C=C	-167.1	-130.1
C#Cc1c[nH]c2cc(C(C)(C)C)ccc12 + C -> C#C + Cc1c[nH]c2cc(C(C)(C)C)ccc12	exchange of groups with methane	39.5	38.1
C#Cc1c[nH]c2cc(C(C)=O)ccc12 + O[N+](=O)[O-] -> C#Cc1c([N+](=O)[O-])[nH]c2cc(C(C)=O)ccc12 + O	nitration of the aromatic ring with nitric acid	-110.1	-103.9
C#Cc1c[nH]c2cc(C(C)=O)ccc12 + ClCl -> C#Cc1c[nH]c2cc(C(C)=O)c(Cl)cc12 + Cl	chlorination of the aromatic ring	-102.0	-99.2
C#Cc1c[nH]c2cc(C(C)=O)ccc12 + CN -> C#Cc1c[nH]c2cc(C(C)=NC)ccc12 + O	imine formation with methylamine	4.1	9.5
C#Cc1c[nH]c2cc(C(C)=O)ccc12 + C -> C#Cc1c[nH]c2cc(C)ccc12 + CC=O	exchange of groups with methane	48.0	36.1